**Geometry (computed, gas phase, Å, at the energy minimum)**

O=C(N[C@@H]1CSCC[C@@H]2CCCC[C@H]21)C1CCCC1, C16H27NOS

46
O=C(N[C@@H]1CSCC[C@@H]2CCCC[C@H]21)C1CCCC1 C16H27NOS
O 2.236 -0.307 1.322
C 1.454 0.632 1.335
N 0.733 1.004 0.246
C 0.829 0.348 -1.044
C 1.219 1.377 -2.096
S -0.058 2.605 -2.444
C -1.318 1.598 -3.302
C -0.796 0.269 -3.830
C -0.689 -0.868 -2.784
C -1.971 -1.710 -2.877
C -2.012 -2.887 -1.916
C -1.817 -2.412 -0.486
C -0.522 -1.624 -0.376
C -0.474 -0.421 -1.325
C 1.156 1.418 2.594
C 0.095 0.654 3.435
C 0.605 0.732 4.874
C 2.116 0.622 4.698
C 2.394 1.544 3.509
H 0.143 1.818 0.303
H 1.650 -0.366 -0.950
H 1.531 0.894 -3.017
H 2.066 1.957 -1.730
H -2.164 1.443 -2.634
H -1.661 2.216 -4.130
H 0.151 0.434 -4.341
H -1.489 -0.064 -4.606
H 0.154 -1.512 -3.063
H -2.081 -2.061 -3.905
H -2.827 -1.053 -2.678
H -2.956 -3.424 -2.025
H -1.214 -3.591 -2.172
H -1.802 -3.257 0.204
H -2.659 -1.776 -0.194
H 0.321 -2.282 -0.609
H -0.368 -1.278 0.647
H -1.302 0.246 -1.058
H 0.777 2.405 2.324
H -0.906 1.063 3.304
H 0.074 -0.391 3.121
H 0.182 -0.045 5.510
H 0.352 1.700 5.312
H 2.678 0.898 5.588
H 2.378 -0.403 4.432
H 2.483 2.575 3.855
H 3.306 1.279 2.980

Rotational constants (GHz): 0.546, 0.200, 0.163

O=C[C@@H]([SiH3])/C=C/[C@@H]1CO1, C6H10O2Si

19
O=C[C@@H]([SiH3])/C=C/[C@@H]1CO1 C6H10O2Si
O 1.494 -2.717 -1.310
C 2.087 -1.893 -0.655
C 1.484 -0.619 -0.149
Si 2.006 0.792 -1.312
C -0.009 -0.640 -0.083
C -0.732 0.108 0.754
C -2.202 0.087 0.780
C -2.967 1.264 1.198
O -2.805 0.157 2.082
H 3.157 -2.029 -0.420
H 1.933 -0.378 0.818
H 1.302 0.626 -2.595
H 1.622 2.061 -0.672
H 3.466 0.762 -1.532
H -0.501 -1.301 -0.788
H -0.252 0.769 1.469
H -2.680 -0.619 0.110
H -2.432 2.161 1.486
H -3.971 1.408 0.820

Rotational constants (GHz): 2.466, 0.614, 0.522

O=C[C@@H]([SiH3])/C=C/[C@H]1CO1, C6H10O2Si

19
O=C[C@@H]([SiH3])/C=C/[C@H]1CO1 C6H10O2Si
O 3.089 -0.945 0.410
C 2.499 -1.070 -0.637
C 1.028 -0.852 -0.813
Si 0.182 -2.557 -0.829
C 0.402 -0.033 0.267
C -0.595 0.833 0.073
C -1.199 1.606 1.169
C -1.833 2.903 0.926
O -2.629 1.737 1.127
H 3.033 -1.402 -1.545
H 0.852 -0.428 -1.806
H 0.234 -3.110 0.535
H -1.212 -2.371 -1.263
H 0.886 -3.459 -1.763
H 0.795 -0.191 1.264
H -1.008 0.998 -0.917
H -0.803 1.412 2.159
H -1.873 3.631 1.726
H -1.848 3.299 -0.082

Rotational constants (GHz): 2.463, 0.612, 0.521